Conformers, computed (isolated molecules, atoms numbered as in the SMILES, hydrogens last, ±0.4 kJ/mol)

C/N=C(\CC(=O)O)CS(C)(=O)=O:

conformer: shape | energy above the lowest (kJ/mol)
- 1: N2-C3-C4-C5 73°; C3-C4-C5-O6 -14°; C4-C5-O7-H18 -179°; N2-C3-C8-S9 -111°; C3-C8-S9-C10 60° | 0.0
- 2: N2-C3-C4-C5 -55°; C3-C4-C5-O6 117°; C4-C5-O7-H18 -6°; N2-C3-C8-S9 98°; C3-C8-S9-C10 -67°; hydrogen bond O7-H···O12 1.76 Å | 4.9
- 3: N2-C3-C4-C5 107°; C3-C4-C5-O6 12°; C4-C5-O7-H18 -178°; N2-C3-C8-S9 95°; C3-C8-S9-C10 -70° | 6.3
- 4: N2-C3-C4-C5 90°; C3-C4-C5-O6 -111°; C4-C5-O7-H18 -179°; N2-C3-C8-S9 95°; C3-C8-S9-C10 -72° | 7.2
- 5: N2-C3-C4-C5 -167°; C3-C4-C5-O6 35°; C4-C5-O7-H18 -179°; N2-C3-C8-S9 -104°; C3-C8-S9-C10 70° | 10.5

C/N=C(\CC(=O)O)C[Si](C)(C)C:

- 1: N2-C3-C4-C5 62°; C3-C4-C5-O6 25°; C4-C5-O7-H18 -177°; N2-C3-C8-Si9 -98°; C3-C8-Si9-C10 -70° | 0.0
- 2: N2-C3-C4-C5 89°; C3-C4-C5-O6 -103°; C4-C5-O7-H18 -178°; N2-C3-C8-Si9 86°; C3-C8-Si9-C10 -68° | 2.6
- 3: N2-C3-C4-C5 90°; C3-C4-C5-O6 7°; C4-C5-O7-H18 -179°; N2-C3-C8-Si9 89°; C3-C8-Si9-C10 173° | 4.9
- 4: N2-C3-C4-C5 -100°; C3-C4-C5-O6 1°; C4-C5-O7-H18 180°; N2-C3-C8-Si9 25°; C3-C8-Si9-C10 -75° | 6.4

C/N=C(\CC(=O)O)Cc1ccc(Cl)cc1:

- 1: N2-C3-C4-C5 -81°; C3-C4-C5-O6 45°; C4-C5-O7-H21 -180°; N2-C3-C8-C9 120°; C3-C8-C9-C10 117° | 0.0
- 2: N2-C3-C4-C5 -88°; C3-C4-C5-O6 46°; C4-C5-O7-H21 -180°; N2-C3-C8-C9 125°; C3-C8-C9-C10 -62° | 0.7
- 3: N2-C3-C4-C5 94°; C3-C4-C5-O6 16°; C4-C5-O7-H21 -178°; N2-C3-C8-C9 112°; C3-C8-C9-C10 116° | 1.8
- 4: N2-C3-C4-C5 99°; C3-C4-C5-O6 11°; C4-C5-O7-H21 -178°; N2-C3-C8-C9 111°; C3-C8-C9-C10 114° | 1.9
- 5: N2-C3-C4-C5 124°; C3-C4-C5-O6 -4°; C4-C5-O7-H21 179°; N2-C3-C8-C9 125°; C3-C8-C9-C10 108° | 3.1

C/N=C(/CC(=O)O)Cc1ccc(OC)cc1:

- 1: N2-C3-C4-C5 14°; C3-C4-C5-O6 167°; C4-C5-O7-H22 5°; N2-C3-C8-C9 -101°; C3-C8-C9-C10 -144°; hydrogen bond O7-H···N2 1.70 Å | 0.0
- 2: N2-C3-C4-C5 3°; C3-C4-C5-O6 177°; C4-C5-O7-H22 1°; N2-C3-C8-C9 -66°; C3-C8-C9-C10 148°; hydrogen bond O7-H···N2 1.69 Å | 1.3
- 3: N2-C3-C4-C5 15°; C3-C4-C5-O6 165°; C4-C5-O7-H22 7°; N2-C3-C8-C9 121°; C3-C8-C9-C10 110°; hydrogen bond O7-H···N2 1.70 Å | 1.6
- 4: N2-C3-C4-C5 117°; C3-C4-C5-O6 -4°; C4-C5-O7-H22 179°; N2-C3-C8-C9 147°; C3-C8-C9-C10 105° | 5.9

C/N=C(\CC(=O)O)NC(C)=O:

- 1: N2-C3-C4-C5 83°; C3-C4-C5-O6 -101°; C4-C5-O7-H17 1°; N2-C3-N8-C9 -161°; C3-N8-C9-C10 -179°; hydrogen bond O7-H···O11 1.71 Å | 0.0
- 2: N2-C3-C4-C5 -85°; C3-C4-C5-O6 100°; C4-C5-O7-H17 0°; N2-C3-N8-C9 164°; C3-N8-C9-C10 -180°; hydrogen bond O7-H···O11 1.70 Å | 0.3
- 3: N2-C3-C4-C5 108°; C3-C4-C5-O6 -15°; C4-C5-O7-H17 180°; N2-C3-N8-C9 -174°; C3-N8-C9-C10 179° | 6.6
- 4: N2-C3-C4-C5 104°; C3-C4-C5-O6 171°; C4-C5-O7-H17 180°; N2-C3-N8-C9 -169°; C3-N8-C9-C10 -180° | 11.4
- 5: N2-C3-C4-C5 96°; C3-C4-C5-O6 -99°; C4-C5-O7-H17 -177°; N2-C3-N8-C9 0°; C3-N8-C9-C10 7° | 20.9

C/N=C(/CC(=O)O)[S@@](C)=O:

- 1: N2-C3-C4-C5 -108°; C3-C4-C5-O6 105°; C4-C5-O7-H16 2°; N2-C3-S8-C9 79°; hydrogen bond O7-H···O10 1.72 Å | 0.0
- 2: N2-C3-C4-C5 -118°; C3-C4-C5-O6 21°; C4-C5-O7-H16 -179°; N2-C3-S8-C9 77° | 1.9
- 3: N2-C3-C4-C5 93°; C3-C4-C5-O6 -112°; C4-C5-O7-H16 1°; N2-C3-S8-C9 87°; hydrogen bond O7-H···O10 1.73 Å | 4.5
- 4: N2-C3-C4-C5 108°; C3-C4-C5-O6 -18°; C4-C5-O7-H16 180°; N2-C3-S8-C9 78° | 7.4
- 5: N2-C3-C4-C5 -20°; C3-C4-C5-O6 -161°; C4-C5-O7-H16 -8°; N2-C3-S8-C9 87°; hydrogen bond O7-H···N2 1.76 Å | 8.9